Calculated reaction thermochemistry (gas phase, 298.15 K, ±0.8 kcal/mol):

reaction,type,reaction enthalpy (kcal/mol),Gibbs energy of reaction (kcal/mol)
CC(=O)C(N)C(=O)OC[N+](=O)[O-] + methane (C) ⇌ CC(=O)C(C)N + O=COC[N+](=O)[O-],exchange of groups with methane,8.4,5.1
C=CCC(=O)c1cccc(C)c1 + methanol (CO) ⇌ C=CCC(O)(OC)c1cccc(C)c1,addition of methanol to the carbonyl group,-9.5,4.0
CC(C)c1cc(C(C)(C)C)ccn1 + methane (C) ⇌ ethane (CC) + CCc1cc(C(C)(C)C)ccn1,exchange of groups with methane,4.3,3.1
CC(=O)C(C(C)C)P(C)c1nnn(C(C)(CN)C(C)(C)C)n1 + methane (C) ⇌ CC(=O)CP(C)c1nnn(C(C)(CN)C(C)(C)C)n1 + isobutane (CC(C)C),exchange of groups with methane,3.4,0.6
CC(Cc1ccccc1)C[N+](=O)[O-] + chlorine (ClCl) ⇌ CC(C[N+](=O)[O-])C(Cl)c1ccccc1 + hydrogen chloride (Cl),chlorination of a saturated carbon,-28.7,-28.0
CC(C)CNS(=O)(=O)c1cccc(C(C)C)c1 + chlorine (ClCl) ⇌ CC(C)CNS(=O)(=O)c1cccc(C(C)CCl)c1 + hydrogen chloride (Cl),chlorination of a saturated carbon,-29.2,-28.2